## Deprotonation enthalpies (computed, isolated molecules, 298.15 K, machine-learned potential, ±0.6 kcal/mol)

### C=CC(C)OC(OC(=O)c1cc(SC)nc(C(C)C)n1)C(N)=O

ion formed: atom, deprotonation enthalpy (kcal/mol)
- C=CC(C)OC(OC(=O)c1cc(SC)nc(C(C)C)n1)C([NH-])=O: N, 351.3
- C=CC(C)O[C-](OC(=O)c1cc(SC)nc(C(C)C)n1)C(N)=O: C, 368.6

### C=Cc1n[nH]c(NC(C)=O)n1

- C=Cc1n[nH]c([N-]C(C)=O)n1: N, 334.9
- C=Cc1n[n-]c(NC(C)=O)n1: N, 336.0
- C=Cc1n[nH]c(NC([CH2-])=O)n1: C, 353.9